Conformers, calculated (isolated molecules, atoms numbered as in the SMILES, hydrogens last, ±0.1 kcal/mol)

CO[C@@H]1CC[C@H](c2ccc(N)cc2)C1=O

conformer,shape,ΔE (kcal/mol)
1,C1-O2-C3-C4 -175°; C5-C6-C7-C8 119°; C9-C10-N11-H27 27°,0.00
2,C1-O2-C3-C4 -174°; C5-C6-C7-C8 179°; C9-C10-N11-H27 -155°,1.11
3,C1-O2-C3-C4 -164°; C5-C6-C7-C8 169°; C9-C10-N11-H27 156°,1.71
4,C1-O2-C3-C4 -163°; C5-C6-C7-C8 84°; C9-C10-N11-H27 -28°,1.83
5,C1-O2-C3-C4 -80°; C5-C6-C7-C8 110°; C9-C10-N11-H27 155°,2.53

[N-]=[N+]=NCCCl

conformer,shape,ΔE (kcal/mol)
1,N2-N3-C4-C5 93°; N3-C4-C5-Cl6 -68°,0.00
2,N2-N3-C4-C5 179°; N3-C4-C5-Cl6 180°,0.50
3,N2-N3-C4-C5 -158°; N3-C4-C5-Cl6 69°,0.94
4,N2-N3-C4-C5 58°; N3-C4-C5-Cl6 63°,1.11

CCNC(=O)NCS

conformer,shape,ΔE (kcal/mol)
1,C1-C2-N3-C4 78°; C2-N3-C4-O5 10°; N3-C4-N6-C7 -168°; C4-N6-C7-S8 73°; N6-C7-S8-H18 -69°,0.00
2,C1-C2-N3-C4 -69°; C2-N3-C4-O5 161°; N3-C4-N6-C7 -167°; C4-N6-C7-S8 73°; N6-C7-S8-H18 -69°,1.62
3,C1-C2-N3-C4 78°; C2-N3-C4-O5 -171°; N3-C4-N6-C7 -170°; C4-N6-C7-S8 73°; N6-C7-S8-H18 -70°,1.70
4,C1-C2-N3-C4 78°; C2-N3-C4-O5 10°; N3-C4-N6-C7 -20°; C4-N6-C7-S8 81°; N6-C7-S8-H18 54°,2.33
5,C1-C2-N3-C4 75°; C2-N3-C4-O5 11°; N3-C4-N6-C7 -170°; C4-N6-C7-S8 -178°; N6-C7-S8-H18 67°,2.59

CC(=O)NCOc1cccc(C(N)=O)c1

conformer,shape,ΔE (kcal/mol)
1,C1-C2-N4-C5 -172°; C2-N4-C5-O6 112°; N4-C5-O6-C7 -67°; C5-O6-C7-C8 163°; C10-C11-C12-N13 -163°; hydrogen bond N13-H···O3 2.19 Å,0.00
2,C1-C2-N4-C5 -178°; C2-N4-C5-O6 114°; N4-C5-O6-C7 -68°; C5-O6-C7-C8 164°; C10-C11-C12-N13 -164°; hydrogen bond N13-H···O3 2.21 Å,0.09
3,C1-C2-N4-C5 179°; C2-N4-C5-O6 -115°; N4-C5-O6-C7 69°; C5-O6-C7-C8 -167°; C10-C11-C12-N13 165°; hydrogen bond N13-H···O3 2.23 Å,0.21
4,C1-C2-N4-C5 -15°; C2-N4-C5-O6 -74°; N4-C5-O6-C7 176°; C5-O6-C7-C8 -176°; C10-C11-C12-N13 -17°,5.30

CC(=O)N[C@@]1(SCc2ncns2)CCO1

conformer,shape,ΔE (kcal/mol)
1,C1-C2-N4-C5 -170°; C2-N4-C5-S6 -179°; N4-C5-S6-C7 -71°; C5-S6-C7-C8 98°; S6-C7-C8-N9 -55°; hydrogen bond N4-H···N9 2.02 Å,0.00
2,C1-C2-N4-C5 -169°; C2-N4-C5-S6 177°; N4-C5-S6-C7 -85°; C5-S6-C7-C8 60°; S6-C7-C8-N9 65°,1.75
3,C1-C2-N4-C5 -178°; C2-N4-C5-S6 180°; N4-C5-S6-C7 58°; C5-S6-C7-C8 -100°; S6-C7-C8-N9 54°; hydrogen bond N4-H···N9 2.06 Å,2.57
4,C1-C2-N4-C5 -174°; C2-N4-C5-S6 -177°; N4-C5-S6-C7 -156°; C5-S6-C7-C8 -89°; S6-C7-C8-N9 101°,3.30
5,C1-C2-N4-C5 179°; C2-N4-C5-S6 -81°; N4-C5-S6-C7 -174°; C5-S6-C7-C8 71°; S6-C7-C8-N9 -136°,3.94

C=C/C=N/C(=O)COC(C)=O

conformer,shape,ΔE (kcal/mol)
1,C1-C2-C3-N4 -179°; C3-N4-C5-O6 49°; N4-C5-C7-O8 171°; C5-C7-O8-C9 -69°; C7-O8-C9-C10 175°,0.00
2,C1-C2-C3-N4 -179°; C3-N4-C5-O6 46°; N4-C5-C7-O8 176°; C5-C7-O8-C9 -71°; C7-O8-C9-C10 173°,0.02
3,C1-C2-C3-N4 -178°; C3-N4-C5-O6 64°; N4-C5-C7-O8 24°; C5-C7-O8-C9 64°; C7-O8-C9-C10 -179°,0.57
4,C1-C2-C3-N4 -5°; C3-N4-C5-O6 47°; N4-C5-C7-O8 172°; C5-C7-O8-C9 -69°; C7-O8-C9-C10 174°,2.59
5,C1-C2-C3-N4 180°; C3-N4-C5-O6 0°; N4-C5-C7-O8 180°; C5-C7-O8-C9 -180°; C7-O8-C9-C10 180°,3.10